# Calculated conformers (isolated molecules, atoms numbered as in the SMILES, hydrogens last, from a machine-learned potential, ±0.4 kJ/mol)

## N[C@@H]1NC(=O)[C@H]1CO

| conformer | shape | energy above the lowest (kJ/mol) |
| --- | --- | --- |
| 1 | H9-N1-C2-N3 -78°; C4-C6-C7-O8 45°; C6-C7-O8-H16 -72° | 0.00 |
| 2 | H9-N1-C2-N3 -174°; C4-C6-C7-O8 45°; C6-C7-O8-H16 -72° | 4.42 |
| 3 | H9-N1-C2-N3 -78°; C4-C6-C7-O8 55°; C6-C7-O8-H16 -163° | 6.67 |
| 4 | H9-N1-C2-N3 63°; C4-C6-C7-O8 169°; C6-C7-O8-H16 178° | 9.62 |
| 5 | H9-N1-C2-N3 -78°; C4-C6-C7-O8 163°; C6-C7-O8-H16 59° | 11.48 |

## OC[C@@H](CCc1ccccn1)c1ccc(F)cc1

| conformer | shape | energy above the lowest (kJ/mol) |
| --- | --- | --- |
| 1 | H19-O1-C2-C3 -76°; O1-C2-C3-C4 53°; C2-C3-C4-C5 72°; C3-C4-C5-C6 -68°; C4-C5-C6-C7 147°; hydrogen bond O1-H···N11 2.02 Å | 0.00 |
| 2 | H19-O1-C2-C3 75°; O1-C2-C3-C4 -54°; C2-C3-C4-C5 -70°; C3-C4-C5-C6 77°; C4-C5-C6-C7 -157°; hydrogen bond O1-H···N11 1.94 Å | 1.66 |
| 3 | H19-O1-C2-C3 56°; O1-C2-C3-C4 177°; C2-C3-C4-C5 -169°; C3-C4-C5-C6 69°; C4-C5-C6-C7 84° | 4.03 |
| 4 | H19-O1-C2-C3 57°; O1-C2-C3-C4 176°; C2-C3-C4-C5 -176°; C3-C4-C5-C6 178°; C4-C5-C6-C7 101° | 5.03 |
| 5 | H19-O1-C2-C3 -74°; O1-C2-C3-C4 61°; C2-C3-C4-C5 -178°; C3-C4-C5-C6 -81°; C4-C5-C6-C7 120° | 5.56 |

## C[C@@H]1CC[C@@H](C)C1

| conformer | shape | energy above the lowest (kJ/mol) |
| --- | --- | --- |
| 1 | differs in other angles | 0.00 |
| 2 | differs in other angles | 2.38 |

## C#CC[Si](C)(C)c1ccccc1

| conformer | shape | energy above the lowest (kJ/mol) |
| --- | --- | --- |
| 1 | C2-C3-Si4-C5 61°; C3-Si4-C7-C8 72° | 0.00 |
| 2 | C2-C3-Si4-C5 175°; C3-Si4-C7-C8 74° | 0.96 |

## OCc1cccc(-c2ccccc2)c1F

| conformer | shape | energy above the lowest (kJ/mol) |
| --- | --- | --- |
| 1 | H16-O1-C2-C3 -67°; O1-C2-C3-C4 -115°; C6-C7-C8-C9 136° | 0.00 |
| 2 | H16-O1-C2-C3 68°; O1-C2-C3-C4 13°; C6-C7-C8-C9 42° | 1.83 |
| 3 | H16-O1-C2-C3 -179°; O1-C2-C3-C4 1°; C6-C7-C8-C9 -136° | 2.26 |

## O=CCC(=O)CC(=O)O

| conformer | shape | energy above the lowest (kJ/mol) |
| --- | --- | --- |
| 1 | O1-C2-C3-C4 2°; C2-C3-C4-O5 -137°; C3-C4-C6-C7 40°; C4-C6-C7-O8 2°; C6-C7-O9-H15 -180° | 0.00 |
| 2 | O1-C2-C3-C4 76°; C2-C3-C4-O5 152°; C3-C4-C6-C7 79°; C4-C6-C7-O8 -7°; C6-C7-O9-H15 179° | 4.10 |
| 3 | O1-C2-C3-C4 -134°; C2-C3-C4-O5 -27°; C3-C4-C6-C7 62°; C4-C6-C7-O8 1°; C6-C7-O9-H15 -179° | 5.67 |
| 4 | O1-C2-C3-C4 0°; C2-C3-C4-O5 -114°; C3-C4-C6-C7 152°; C4-C6-C7-O8 -154°; C6-C7-O9-H15 -8°; hydrogen bond O9-H···O5 1.78 Å | 6.19 |
| 5 | O1-C2-C3-C4 6°; C2-C3-C4-O5 111°; C3-C4-C6-C7 -88°; C4-C6-C7-O8 -132°; C6-C7-O9-H15 179° | 7.93 |